Electron affinities of radicals, computed (isolated molecules, 298.15 K, machine-learned potential, ±0.02 eV):

radical: anion; electron affinity (eV)
- C[CH]C(=O)CCC#N: C[CH-]C(=O)CCC#N; 2.145
- CCC(=O)[CH]CC#N: CCC(=O)[CH-]CC#N; 2.360
- CCC(=O)C[CH]C#N: CCC(=O)C[CH-]C#N; 1.742
- C[CH]C(=O)CNC(C)=O: C[CH-]C(=O)CNC(C)=O; 2.130
- CCC(=O)[CH]NC(C)=O: CCC(=O)[CH-]NC(C)=O; 1.845
- CCC(=O)C[N]C(C)=O: CCC(=O)C[N-]C(C)=O; 3.068
- [CH2]C(=O)NCC(=O)CC: [CH2-]C(=O)NCC(=O)CC; 1.821
- C[CH]C(=O)CO: C[CH-]C(=O)CO; 1.983
- CCC(=O)[CH]O: CCC(=O)[CH-]O; 1.423
- CCC(=O)C[O]: CCC(=O)C[O-]; 2.287
- C[CH]C(=O)CS(C)(=O)=O: C[CH-]C(=O)CS(C)(=O)=O; 2.356
- CCC(=O)[CH]S(C)(=O)=O: CCC(=O)[CH-]S(C)(=O)=O; 3.133
- [CH2]S(=O)(=O)CC(=O)CC: [CH2-]S(=O)(=O)CC(=O)CC; 2.510
- C[CH]C(=O)Cc1ccc([N+](=O)[O-])cc1: C[CH-]C(=O)Cc1ccc([N+](=O)[O-])cc1; 2.247
- CCC(=O)[CH]c1ccc([N+](=O)[O-])cc1: CCC(=O)[CH-]c1ccc([N+](=O)[O-])cc1; 2.817
- CC[CH]C(=O)Cc1ccccc1: CC[CH-]C(=O)Cc1ccccc1; 1.913
- CCCC(=O)[CH]c1ccccc1: CCCC(=O)[CH-]c1ccccc1; 2.123
- CC[CH]C(=O)c1ccccc1: CC[CH-]C(=O)c1ccccc1; 1.968
- CN(C)C(=O)[CH]C(C)(C)C: CN(C)C(=O)[CH-]C(C)(C)C; 1.615